Computed conformers (isolated molecules, atoms numbered as in the SMILES, hydrogens last, from a machine-learned potential, ±0.4 kJ/mol):

**O=C(O)[C@H]1CC[C@@H](C2CC2)C1=O**

conformer	shape	energy above the lowest (kJ/mol)
1	O1-C2-O3-H13 -170°; O1-C2-C4-C5 18°; C6-C7-C8-C9 -85°; hydrogen bond O3-H···O12 1.89 Å	0.0
2	O1-C2-O3-H13 -171°; O1-C2-C4-C5 20°; C6-C7-C8-C9 90°; hydrogen bond O3-H···O12 1.85 Å	0.5
3	O1-C2-O3-H13 -170°; O1-C2-C4-C5 16°; C6-C7-C8-C9 43°; hydrogen bond O3-H···O12 1.91 Å	1.6
4	O1-C2-O3-H13 -171°; O1-C2-C4-C5 16°; C6-C7-C8-C9 86°; hydrogen bond O3-H···O12 1.92 Å	3.9
5	O1-C2-O3-H13 0°; O1-C2-C4-C5 -74°; C6-C7-C8-C9 -157°	6.1

**COC(=O)[C@H]1CO[C@H]2[C@H]([N+](=O)[O-])CN[C@]21NCc1ncc(NO)o1**

conformer	shape	energy above the lowest (kJ/mol)
1	C1-O2-C3-O4 0°; O2-C3-C5-C6 20°; C8-C9-N10-O11 -46°; N14-C15-N16-C17 -51°; C15-N16-C17-C18 74°	0.0
2	C1-O2-C3-O4 5°; O2-C3-C5-C6 -25°; C8-C9-N10-O11 147°; N14-C15-N16-C17 63°; C15-N16-C17-C18 -84°; hydrogen bond N14-H···N19 2.14 Å	0.8
3	C1-O2-C3-O4 0°; O2-C3-C5-C6 33°; C8-C9-N10-O11 142°; N14-C15-N16-C17 -158°; C15-N16-C17-C18 -54°	7.9
4	C1-O2-C3-O4 -3°; O2-C3-C5-C6 128°; C8-C9-N10-O11 0°; N14-C15-N16-C17 -164°; C15-N16-C17-C18 -178°; hydrogen bond N14-H···O4 2.11 Å	11.4
5	C1-O2-C3-O4 -3°; O2-C3-C5-C6 -176°; C8-C9-N10-O11 -51°; N14-C15-N16-C17 -63°; C15-N16-C17-C18 93°; hydrogen bond N14-H···N19 2.12 Å	14.4

**COC(=O)[C@H]1CO[C@H]2[C@H]([N+](=O)[O-])CN[C@@]21NCc1ncc(NO)o1**

conformer	shape	energy above the lowest (kJ/mol)
1	C1-O2-C3-O4 -1°; O2-C3-C5-C6 153°; C8-C9-N10-O11 130°; N14-C15-N16-C17 -57°; C15-N16-C17-C18 92°	0.0
2	C1-O2-C3-O4 2°; O2-C3-C5-C6 32°; C8-C9-N10-O11 130°; N14-C15-N16-C17 -70°; C15-N16-C17-C18 -102°	2.7
3	C1-O2-C3-O4 -1°; O2-C3-C5-C6 -49°; C8-C9-N10-O11 -55°; N14-C15-N16-C17 -36°; C15-N16-C17-C18 -63°; hydrogen bond N22-H···O4 2.23 Å	5.0
4	C1-O2-C3-O4 1°; O2-C3-C5-C6 -35°; C8-C9-N10-O11 -48°; N14-C15-N16-C17 -59°; C15-N16-C17-C18 94°	8.6
5	C1-O2-C3-O4 -1°; O2-C3-C5-C6 153°; C8-C9-N10-O11 -54°; N14-C15-N16-C17 -55°; C15-N16-C17-C18 -178°	11.3

**COC(=O)[C@H]1CO[C@H]2[C@@H]([N+](=O)[O-])CN[C@@]21NCc1ncc(NO)o1**

conformer	shape	energy above the lowest (kJ/mol)
1	C1-O2-C3-O4 2°; O2-C3-C5-C6 32°; C8-C9-N10-O11 -50°; N14-C15-N16-C17 -66°; C15-N16-C17-C18 -104°	0.0
2	C1-O2-C3-O4 0°; O2-C3-C5-C6 157°; C8-C9-N10-O11 -50°; N14-C15-N16-C17 -63°; C15-N16-C17-C18 114°	7.7
3	C1-O2-C3-O4 -2°; O2-C3-C5-C6 -156°; C8-C9-N10-O11 -51°; N14-C15-N16-C17 -63°; C15-N16-C17-C18 -102°	8.9
4	C1-O2-C3-O4 2°; O2-C3-C5-C6 24°; C8-C9-N10-O11 -41°; N14-C15-N16-C17 179°; C15-N16-C17-C18 178°	10.6
5	C1-O2-C3-O4 -1°; O2-C3-C5-C6 48°; C8-C9-N10-O11 145°; N14-C15-N16-C17 175°; C15-N16-C17-C18 83°	11.9

**COC(=O)[C@H]1CO[C@@H]2[C@H]([N+](=O)[O-])CN[C@@]12NCc1ncc(NO)o1**

conformer	shape	energy above the lowest (kJ/mol)
1	C1-O2-C3-O4 -4°; O2-C3-C5-C6 155°; C8-C9-N10-O11 -92°; N14-C15-N16-C17 170°; C15-N16-C17-C18 68°; hydrogen bond N16-H···O11 2.05 Å; hydrogen bond O23-H···O12 2.18 Å	0.0
2	C1-O2-C3-O4 0°; O2-C3-C5-C6 122°; C8-C9-N10-O11 -143°; N14-C15-N16-C17 69°; C15-N16-C17-C18 101°	1.2
3	C1-O2-C3-O4 4°; O2-C3-C5-C6 -34°; C8-C9-N10-O11 48°; N14-C15-N16-C17 64°; C15-N16-C17-C18 -96°; hydrogen bond N14-H···N19 2.26 Å	7.6
4	C1-O2-C3-O4 -4°; O2-C3-C5-C6 157°; C8-C9-N10-O11 70°; N14-C15-N16-C17 -173°; C15-N16-C17-C18 -172°; hydrogen bond N16-H···O12 2.17 Å	13.9
5	C1-O2-C3-O4 0°; O2-C3-C5-C6 75°; C8-C9-N10-O11 -81°; N14-C15-N16-C17 51°; C15-N16-C17-C18 79°; hydrogen bond N14-H···O4 2.18 Å; hydrogen bond N16-H···O11 1.96 Å	14.1

**C=C(COC)[C@H]1CO1**

conformer	shape	energy above the lowest (kJ/mol)
1	C1-C2-C3-O4 126°; C2-C3-O4-C5 -69°; C1-C2-C6-C7 -66°	0.0
2	C1-C2-C3-O4 -124°; C2-C3-O4-C5 68°; C1-C2-C6-C7 -69°	0.5
3	C1-C2-C3-O4 125°; C2-C3-O4-C5 176°; C1-C2-C6-C7 -69°	1.4
4	C1-C2-C3-O4 -126°; C2-C3-O4-C5 -179°; C1-C2-C6-C7 -72°	2.5
5	C1-C2-C3-O4 -1°; C2-C3-O4-C5 -179°; C1-C2-C6-C7 -70°	4.5